Geometry (calculated, isolated molecules, Å, at the energy minimum):

**C[C@@H]([C@@H]1CCCO1)[C@@H]1SCc2cnc(S(C)(=O)=O)nc2N1C, C14H21N3O3S2**

43
C[C@@H]([C@@H]1CCCO1)[C@@H]1SCc2cnc(S(C)(=O)=O)nc2N1C C14H21N3O3S2
C 0.249 -2.327 -1.074
H 1.122 -1.952 -1.619
S -0.758 -2.525 1.584
H 2.574 -0.011 -0.658
H -1.886 1.418 -2.031
O 1.929 4.298 0.707
H -0.152 -1.591 -3.593
C 0.094 -3.817 -1.357
H -1.808 0.026 -4.403
C -1.131 -1.616 -3.108
H -2.188 1.373 2.811
S 1.805 3.811 2.050
H -0.023 -4.003 -2.423
H -0.077 5.170 2.465
C -1.889 -0.319 -3.375
H -1.663 -2.503 -3.444
C 0.859 4.974 2.977
C -1.665 -0.963 1.559
H 2.950 -1.639 -0.049
C -0.753 0.201 1.762
N 1.197 -0.841 0.713
H 3.178 -0.211 0.984
H 1.315 -2.877 0.672
O 2.979 3.481 2.801
H -2.944 -0.445 -3.134
H -1.861 -1.975 -1.115
H 0.971 -4.369 -1.018
O -0.847 -0.181 -1.268
N 1.320 1.333 1.393
C 0.570 -2.116 0.423
H -0.778 -4.219 -0.840
H -2.389 -1.030 2.370
C 2.556 -0.661 0.217
H -2.205 -0.858 0.620
N -0.449 2.460 2.535
H 1.484 5.864 3.008
C -0.959 -1.569 -1.594
C -1.227 0.628 -2.387
C 0.750 2.358 1.999
H 0.686 4.584 3.974
C 0.582 0.218 1.278
C -1.187 1.338 2.397
H -0.331 1.085 -2.812

Rotational constants (GHz): 0.445, 0.152, 0.141

**C[C@@H]([C@H]1CCCO1)[C@@H]1SCc2cnc(S(C)(=O)=O)nc2N1C, C14H21N3O3S2**

43
C[C@@H]([C@H]1CCCO1)[C@@H]1SCc2cnc(S(C)(=O)=O)nc2N1C C14H21N3O3S2
H 1.139 -5.558 0.834
H -3.363 -0.338 -1.376
N -0.370 0.379 1.091
H -2.662 6.093 -0.524
C 1.898 -0.983 0.030
C 0.508 -1.555 -0.231
H -0.336 -1.572 1.738
C 2.540 -4.381 -0.323
H 2.350 -4.738 1.842
N -2.060 3.412 -1.116
C -2.397 2.132 -1.375
C -1.193 3.532 -0.130
C 1.472 -3.747 -1.217
H -0.515 -3.431 -0.396
H 0.947 -4.517 -1.780
H 2.978 -5.278 -0.755
H 0.712 -0.084 2.794
H 1.338 1.321 1.907
H 0.188 -1.240 -1.229
C 0.505 -3.082 -0.218
O -1.022 5.445 1.651
H 2.246 -1.249 1.027
C 0.437 0.803 2.230
H 1.897 0.101 -0.062
H -1.281 7.233 -0.521
S -0.645 5.191 0.294
C -0.948 1.328 0.326
C -1.877 1.043 -0.715
H -3.131 1.983 -2.159
H -0.132 1.482 2.862
H 2.615 -1.372 -0.692
C 1.747 -4.653 0.942
H 3.339 -3.671 -0.109
C -1.611 6.224 -0.758
O 0.728 5.298 -0.102
H -1.734 -0.765 -1.877
H 1.882 -3.035 -1.931
O 0.910 -3.514 1.088
S -2.231 -1.436 0.377
H -1.407 5.978 -1.794
N -0.627 2.599 0.612
C -2.321 -0.346 -1.060
C -0.511 -1.036 0.805

Rotational constants (GHz): 0.594, 0.115, 0.107

**C[C@@H]([C@@H]1CCCO1)N(N)[C@@H]1CC[C@@H]2NCN[C@@H]21, C12H24N4O**

41
C[C@@H]([C@@H]1CCCO1)N(N)[C@@H]1CC[C@@H]2NCN[C@@H]21 C12H24N4O
C 0.428 -2.109 1.024
H 1.583 -3.093 -1.245
H -2.774 2.292 -1.476
C -0.889 -3.765 2.099
H 1.938 -1.541 -2.015
H -0.666 -3.631 -0.046
C -0.926 3.146 -0.692
C 1.801 -2.042 -1.059
N 1.405 2.580 -1.032
H -2.459 -2.355 1.615
H 0.782 -4.250 0.757
N 0.985 0.053 -0.141
H -0.973 0.647 -1.831
C -1.560 -2.410 2.239
N 2.044 0.225 0.800
C 0.306 2.430 -0.067
H -1.602 -4.581 2.007
C 0.977 3.636 -1.925
C -2.053 2.116 -0.679
O -0.605 -1.454 1.779
H 1.223 4.606 -1.473
C -0.128 0.955 0.130
H 2.519 1.084 0.545
H 1.348 -2.085 1.616
N -0.469 3.438 -2.055
H 0.589 2.886 0.881
H -1.946 -0.068 -0.531
H -0.244 -1.428 -0.875
H 2.730 -1.968 -0.496
H -1.186 4.055 -0.140
H 1.464 1.707 -1.548
H 1.477 3.559 -2.888
H -0.933 4.258 -2.426
H -2.582 2.160 0.276
C -0.044 -3.549 0.849
C -1.324 0.782 -0.806
H -1.833 -2.159 3.262
H 1.650 0.362 1.731
H -0.247 -3.959 2.959
C 0.673 -1.371 -0.287
H -0.479 0.839 1.163

Rotational constants (GHz): 0.983, 0.279, 0.247

**C[C@@H]([C@@H]1CCCO1)N(N)[C@@H]1CC[C@H]2NCN[C@@H]12, C12H24N4O**

41
C[C@@H]([C@@H]1CCCO1)N(N)[C@@H]1CC[C@H]2NCN[C@@H]12 C12H24N4O
C -0.071 0.297 0.979
H -0.302 -0.997 2.673
C -0.653 -0.669 -1.763
H -0.650 -2.543 -0.996
H -0.544 2.366 1.020
H -1.265 0.218 -1.589
H 2.643 -0.144 -2.311
H 1.363 -1.988 -3.373
H -2.402 -3.374 -2.200
H 0.277 2.500 4.920
C -1.491 1.959 3.751
H 0.853 3.112 2.672
H -1.032 -0.002 0.560
H 2.652 -0.038 0.308
H -3.006 -1.722 -2.462
H -1.760 3.019 3.679
H 1.388 -0.626 2.309
H 1.299 -0.667 -4.540
C -0.495 -0.933 -3.289
H 1.152 -1.387 -0.831
H -1.686 -2.225 -4.376
H 1.611 1.532 2.701
H 0.145 0.787 4.495
C 0.415 -0.842 1.869
C 0.662 2.048 2.804
C -2.105 -2.338 -2.351
N 0.793 0.595 -0.171
C -0.034 1.803 4.144
C 1.015 -0.967 -3.532
H 1.352 1.004 -2.690
H 2.575 1.423 -0.416
N -1.349 -1.842 -1.218
C 0.754 -0.427 -1.210
H -0.951 -0.118 -3.858
O -1.584 1.336 2.481
H -2.195 1.461 4.415
C -0.368 1.579 1.757
N 2.129 0.837 0.277
N -1.189 -2.209 -3.496
H 0.487 -1.775 1.310
C 1.568 -0.041 -2.451

Rotational constants (GHz): 0.985, 0.254, 0.221

**C[C@@H]([C@H]1CCCOC1)N(C)C, C9H19NO**

30
C[C@@H]([C@H]1CCCOC1)N(C)C C9H19NO
C -0.879 0.473 0.182
H -0.901 0.643 1.265
H 0.023 0.944 -2.279
H 1.885 0.639 -0.176
C -0.493 1.796 -1.840
H -2.286 -0.305 -1.287
H -1.193 -2.317 0.273
H -1.523 1.811 -2.223
H -0.615 3.801 -0.180
H -0.977 2.867 1.274
H 1.484 0.091 1.437
H 2.597 -3.482 0.842
H -2.157 2.948 -0.050
N -0.419 1.742 -0.392
C -2.287 0.065 -0.262
C 1.546 -0.226 0.389
C 2.522 -1.389 0.271
H 3.491 -1.127 0.700
H 0.004 2.702 -2.185
H 0.178 -0.867 -1.139
C -0.252 -1.923 0.649
O 0.693 -2.960 0.464
C 0.148 -0.636 -0.069
C -1.085 2.890 0.190
H 1.878 -2.408 2.056
C 1.964 -2.608 0.979
H -0.368 -1.716 1.724
H -2.974 0.909 -0.206
H 2.682 -1.637 -0.781
H -2.687 -0.720 0.377

Rotational constants (GHz): 2.101, 0.643, 0.562

**C[C@@H]([C@@H]1CCCS1)[C@@]1(C)CC[C@@H](O)N[C@H]2SCN[C@@]21C#N, C15H25N3OS2**

46
C[C@@H]([C@@H]1CCCS1)[C@@]1(C)CC[C@@H](O)N[C@H]2SCN[C@@]21C#N C15H25N3OS2
H 2.756 2.095 -0.225
H -0.509 4.574 -2.196
N -1.996 0.025 -0.345
H 0.329 5.649 0.084
S 0.836 3.497 1.013
H -1.209 -2.656 -0.538
H 0.820 -3.238 -0.779
C 2.404 1.099 -0.488
H -0.025 -4.775 0.815
C 0.236 -3.794 1.224
H -0.919 2.043 -1.819
N -1.066 0.137 2.904
C 0.441 -0.774 -1.661
H 0.782 2.506 -1.960
C 0.140 2.075 0.066
S -3.290 -2.148 0.501
H 1.547 4.809 -0.890
C 1.388 -1.596 0.533
C -0.994 -0.726 0.414
H 1.368 -1.428 1.613
C 1.069 0.848 0.218
H 2.318 1.049 -1.572
C 0.614 4.689 -0.340
C -3.298 -0.334 0.167
H -4.073 -0.102 -0.556
C -0.114 2.606 -1.346
C -0.466 4.083 -1.223
O 0.878 -4.080 2.448
H 0.806 -3.283 2.983
C -1.035 -0.251 1.815
H -0.817 1.863 0.530
H -3.487 0.193 1.099
H -1.927 -0.263 -1.314
C 1.166 -3.084 0.244
H 0.065 0.100 -2.189
H 1.451 -0.964 -2.020
H 3.173 0.395 -0.181
H 1.282 0.792 1.290
H 2.398 -1.354 0.212
H -1.437 4.194 -0.739
C -1.474 -2.218 0.425
H 2.117 -3.609 0.321
C 0.457 -0.555 -0.144
H -0.165 -1.632 -1.954
H -1.622 -3.480 2.038
N -0.919 -2.976 1.519

Rotational constants (GHz): 0.455, 0.192, 0.166